Bonds broken and formed (calculated, gas phase, 298.15 K, bond dissociation enthalpies in kJ/mol, ±2 kJ/mol):

COCC(=O)NCF + methane (C) -> CCOC + O=CNCF: ΔH 38 kJ/mol
  broken: C-C in COCC(=O)NCF 360, C-H in methane (C) 438
  formed: C-C in CCOC 365, C-H in O=CNCF 395